## Computed bond dissociation enthalpies (isolated molecules, 298.15 K, ±1.8 kJ/mol)

### Cc1ccc(C#N)nc1

{"bond": "C-H", "radicals_formed": "[CH2]c1ccc(C#N)nc1 + [H]", "bond_dissociation_enthalpy_kj_per_mol": 374.1}
{"bond": "C-C", "radicals_formed": "[CH3] + N#Cc1cc[c]cn1", "bond_dissociation_enthalpy_kj_per_mol": 440.1}
{"bond": "C-H", "radicals_formed": "Cc1[c]nc(C#N)cc1 + [H]", "bond_dissociation_enthalpy_kj_per_mol": 450.5}
{"bond": "C-H", "radicals_formed": "Cc1[c]cc(C#N)nc1 + [H]", "bond_dissociation_enthalpy_kj_per_mol": 471.1}
{"bond": "C-H", "radicals_formed": "Cc1c[c]c(C#N)nc1 + [H]", "bond_dissociation_enthalpy_kj_per_mol": 478.1}
{"bond": "C-C", "radicals_formed": "Cc1cc[c]nc1 + [C]#N", "bond_dissociation_enthalpy_kj_per_mol": 530.0}

### Sc1ccc[nH]1

{"bond": "S-H", "radicals_formed": "[S]c1ccc[nH]1 + [H]", "bond_dissociation_enthalpy_kj_per_mol": 297.9}
{"bond": "N-H", "radicals_formed": "SC1=CC=C[N]1 + [H]", "bond_dissociation_enthalpy_kj_per_mol": 365.9}
{"bond": "C-S", "radicals_formed": "[SH] + [c]1ccc[nH]1", "bond_dissociation_enthalpy_kj_per_mol": 400.1}
{"bond": "C-H", "radicals_formed": "Sc1c[c]c[nH]1 + [H]", "bond_dissociation_enthalpy_kj_per_mol": 498.9}
{"bond": "C-H", "radicals_formed": "Sc1cc[c][nH]1 + [H]", "bond_dissociation_enthalpy_kj_per_mol": 499.7}
{"bond": "C-H", "radicals_formed": "Sc1[c]cc[nH]1 + [H]", "bond_dissociation_enthalpy_kj_per_mol": 501.7}

### N#CC(O)CC=O

{"bond": "C-C", "radicals_formed": "N#C[CH]O + [CH2]C=O", "bond_dissociation_enthalpy_kj_per_mol": 299.5}
{"bond": "C-C", "radicals_formed": "[CH2]C(O)C#N + [CH]=O", "bond_dissociation_enthalpy_kj_per_mol": 357.4}
{"bond": "C-O", "radicals_formed": "N#C[CH]CC=O + [OH]", "bond_dissociation_enthalpy_kj_per_mol": 358.0}
{"bond": "C-H", "radicals_formed": "N#C[C](O)CC=O + [H]", "bond_dissociation_enthalpy_kj_per_mol": 359.7}
{"bond": "C-H", "radicals_formed": "N#CC(O)C[C]=O + [H]", "bond_dissociation_enthalpy_kj_per_mol": 380.1}
{"bond": "C-H", "radicals_formed": "N#CC(O)[CH]C=O + [H]", "bond_dissociation_enthalpy_kj_per_mol": 396.5}
{"bond": "O-H", "radicals_formed": "N#CC([O])CC=O + [H]", "bond_dissociation_enthalpy_kj_per_mol": 458.7}
{"bond": "C-C", "radicals_formed": "[C]#N + O=CC[CH]O", "bond_dissociation_enthalpy_kj_per_mol": 467.3}

### N=C(O)CN

{"bond": "C-N", "radicals_formed": "[CH2]C(=N)O + [NH2]", "bond_dissociation_enthalpy_kj_per_mol": 335.7}
{"bond": "C-H", "radicals_formed": "N=C(O)[CH]N + [H]", "bond_dissociation_enthalpy_kj_per_mol": 351.9}
{"bond": "C-C", "radicals_formed": "N=[C]O + [CH2]N", "bond_dissociation_enthalpy_kj_per_mol": 372.9}
{"bond": "N-H", "radicals_formed": "[N]=C(O)CN + [H]", "bond_dissociation_enthalpy_kj_per_mol": 417.8}
{"bond": "N-H", "radicals_formed": "[NH]CC(=N)O + [H]", "bond_dissociation_enthalpy_kj_per_mol": 419.2}
{"bond": "O-H", "radicals_formed": "N=C([O])CN + [H]", "bond_dissociation_enthalpy_kj_per_mol": 423.8}
{"bond": "C-O", "radicals_formed": "N=[C]CN + [OH]", "bond_dissociation_enthalpy_kj_per_mol": 452.5}

### c1n[nH]c2c1NCC2

{"bond": "N-H", "radicals_formed": "c1n[nH]c2c1[N]CC2 + [H]", "bond_dissociation_enthalpy_kj_per_mol": 336.6}
{"bond": "C-H", "radicals_formed": "[CH]1CNc2cn[nH]c21 + [H]", "bond_dissociation_enthalpy_kj_per_mol": 346.8}
{"bond": "N-H", "radicals_formed": "C1=N[N]C2=C1NCC2 + [H]", "bond_dissociation_enthalpy_kj_per_mol": 366.6}
{"bond": "C-H", "radicals_formed": "[CH]1Cc2[nH]ncc2N1 + [H]", "bond_dissociation_enthalpy_kj_per_mol": 381.0}
{"bond": "C-H", "radicals_formed": "[c]1n[nH]c2c1NCC2 + [H]", "bond_dissociation_enthalpy_kj_per_mol": 491.2}